Relaxed molecules, computed positions (Å). Atoms in the order of the SMILES, hydrogens last

**C=C[C@@H](CC#N)OC(=O)CC=O**

Double bonds: C1=C2, C8=O9, C11=O12
Triple bond: C5#N6

Angles: C1–C2–C3 125°, C2–C3–C4 111°, C2–C3–O7 112°, C4–C3–O7 106°, C3–C4–C5 112°, C4–C5–N6 179°, C3–O7–C8 116°, O7–C8–O9 125°, O7–C8–C10 110°, O9–C8–C10 125°, C8–C10–C11 113°, C10–C11–O12 125°

{"atoms": ["C", "C", "C", "C", "C", "N", "O", "C", "O", "C", "C", "O", "H", "H", "H", "H", "H", "H", "H", "H", "H"],
 "positions": [[-0.526, -1.881, 1.476], [-0.373, -0.656, 1.969], [0.005, 0.553, 1.17], [1.329, 1.136, 1.662], [1.678, 2.358, 0.941], [1.929, 3.322, 0.355], [0.212, 0.245, -0.213], [-0.856, 0.388, -1.022], [-1.953, 0.701, -0.652], [-0.474, 0.112, -2.451], [-0.39, -1.363, -2.757], [-0.572, -2.239, -1.951], [-0.803, -2.696, 2.128], [-0.399, -2.094, 0.425], [-0.526, -0.465, 3.025], [-0.783, 1.304, 1.239], [2.12, 0.399, 1.524], [1.256, 1.357, 2.726], [0.493, 0.561, -2.682], [-1.22, 0.558, -3.109], [-0.147, -1.601, -3.805]]}

**CS(=O)(=O)C/N=C/C=O**

Double bonds: S2=O3, S2=O4, N6=C7, C8=O9

Angles: C1–S2–O3 109°, C1–S2–O4 109°, C1–S2–C5 104°, O3–S2–O4 121°, O3–S2–C5 107°, O4–S2–C5 106°, S2–C5–N6 110°, C5–N6–C7 117°, N6–C7–C8 118°, C7–C8–O9 122°

{"atoms": ["C", "S", "O", "O", "C", "N", "C", "C", "O", "H", "H", "H", "H", "H", "H", "H"],
 "positions": [[0.419, 1.076, 2.023], [-0.108, 1.641, 0.44], [1.037, 1.73, -0.415], [-0.983, 2.762, 0.609], [-1.128, 0.295, -0.175], [-0.346, -0.91, -0.268], [0.019, -1.268, -1.432], [0.858, -2.488, -1.56], [1.214, -2.914, -2.632], [1.108, 1.834, 2.39], [-0.443, 0.992, 2.678], [0.926, 0.122, 1.901], [-1.506, 0.676, -1.129], [-1.946, 0.168, 0.531], [-0.245, -0.742, -2.352], [1.121, -2.972, -0.608]]}

**CS[C@@H]1CC[C@H](CN)C1**

Angles: C1–S2–C3 100°, S2–C3–C4 110°, S2–C3–C9 116°, C4–C3–C9 105°, C3–C4–C5 106°, C4–C5–C6 106°, C5–C6–C7 114°, C5–C6–C9 103°, C7–C6–C9 114°, C6–C7–N8 111°, C3–C9–C6 103°

{"atoms": ["C", "S", "C", "C", "C", "C", "C", "N", "C", "H", "H", "H", "H", "H", "H", "H", "H", "H", "H", "H", "H", "H", "H", "H"],
 "positions": [[-2.209, 1.49, -2.616], [-1.828, -0.248, -2.339], [-0.326, -0.076, -1.357], [0.278, -1.468, -1.077], [0.881, -1.379, 0.344], [0.764, 0.095, 0.76], [0.706, 0.302, 2.26], [1.957, -0.122, 2.885], [-0.492, 0.554, 0.023], [-2.435, 1.999, -1.682], [-1.38, 1.987, -3.116], [-3.083, 1.53, -3.262], [0.382, 0.52, -1.938], [1.019, -1.725, -1.829], [-0.499, -2.23, -1.117], [0.295, -1.991, 1.035], [1.908, -1.74, 0.379], [1.627, 0.644, 0.374], [0.57, 1.363, 2.475], [-0.178, -0.224, 2.647], [1.936, 0.062, 3.879], [2.079, -1.121, 2.779], [-0.595, 1.639, -0.011], [-1.382, 0.139, 0.507]]}